Computed bonds broken and formed (isolated molecules, 298.15 K, bond dissociation enthalpies in kJ/mol, machine-learned potential, ±1.9 kJ/mol):

CSCC(N)CCl + Br -> CSCC(N)CBr + Cl
Broken: C-Cl in CSCC(N)CCl 358.0, Br-H in Br 364.7
Formed: C-Br in CSCC(N)CBr 301.0, Cl-H in Cl 431.1
ΔH = 722.7 - 732.1 = -9.4 kJ/mol

CSCC(N)CN + S -> NCC(N)S + CSC
Broken: C-C in CSCC(N)CN 313.2, S-H in S 380.5
Formed: C-S in NCC(N)S 287.1, C-H in CSC 391.1
ΔH = 693.7 - 678.2 = 15.5 kJ/mol